Effects of one substituent, calculated (isolated molecules, 298.15 K, ±2 kJ/mol):

**Bond dissociation enthalpy**

substituent: molecule | product | bond dissociation enthalpy (kJ/mol)
- H: CC(=O)OCC(C)N | CC(=O)OCC(C)[NH] + [H] | 423.6
- ethynyl: C#CCC(N)COC(C)=O | C#CCC([NH])COC(C)=O + [H] | 424.2
- methoxycarbonyl: COC(=O)CC(N)COC(C)=O | COC(=O)CC([NH])COC(C)=O + [H] | 424.4
- acetamido: CC(=O)NCC(N)COC(C)=O | CC(=O)NCC([NH])COC(C)=O + [H] | 425.5
- isopropyl: CC(=O)OCC(N)CC(C)C | CC(=O)OCC([NH])CC(C)C + [H] | 425.5
- chloro: CC(=O)OCC(N)CCl | CC(=O)OCC([NH])CCl + [H] | 426.7
- acetoxy: CC(=O)OCC(N)COC(C)=O | CC(=O)OCC([NH])COC(C)=O + [H] | 428.9
- carboxy: CC(=O)OCC(N)CC(=O)O | CC(=O)OCC([NH])CC(=O)O + [H] | 430.6

substituent: molecule | product | bond dissociation enthalpy (kJ/mol)
- dimethylamino: CN(C)C(C)(C)CF | CN(C)C(C)(C)[CH]F + [H] | 414.4
- methylsulfonyl: CC(C)(CF)S(C)(=O)=O | CC(C)([CH]F)S(C)(=O)=O + [H] | 414.6
- acetyl: CC(=O)C(C)(C)CF | CC(=O)C(C)(C)[CH]F + [H] | 415.1
- H: CC(C)CF | CC(C)[CH]F + [H] | 416.4
- methylthio: CSC(C)(C)CF | CSC(C)(C)[CH]F + [H] | 416.6
- mercapto: CC(C)(S)CF | CC(C)(S)[CH]F + [H] | 418.9
- amino: CC(C)(N)CF | CC(C)(N)[CH]F + [H] | 419.1
- benzyl: CC(C)(CF)Cc1ccccc1 | CC(C)([CH]F)Cc1ccccc1 + [H] | 419.8

**Deprotonation enthalpy**

substituent: molecule | product | deprotonation enthalpy (kJ/mol)
- nitro: CC(C)(C)CC(=O)C[N+](=O)[O-] | CC(C)(C)CC(=O)[CH-][N+](=O)[O-] | 1385.0
- methylsulfonyl: CC(C)(C)CC(=O)CS(C)(=O)=O | CC(C)(C)CC(=O)[CH-]S(C)(=O)=O | 1414.6
- carbamoyl: CC(C)(C)CC(=O)CC(N)=O | CC(C)(C)CC(=O)[CH-]C(N)=O | 1416.9
- methoxycarbonyl: COC(=O)CC(=O)CC(C)(C)C | COC(=O)[CH-]C(=O)CC(C)(C)C | 1421.7
- ethynyl: C#CCC(=O)CC(C)(C)C | C#C[CH-]C(=O)CC(C)(C)C | 1449.3
- mercapto: CC(C)(C)CC(=O)CS | CC(C)(C)CC(=O)[CH-]S | 1476.6
- benzyl: CC(C)(C)CC(=O)CCc1ccccc1 | CC(C)(C)CC(=O)[CH-]Cc1ccccc1 | 1500.8
- ethyl: CCCC(=O)CC(C)(C)C | CC[CH-]C(=O)CC(C)(C)C | 1520.7